**Electron affinities of radicals, calculated (gas phase, 298.15 K, machine-learned potential, ±2 kJ/mol)**

radical: anion; electron affinity (kJ/mol)
NCCOC(=O)[C](O)C(N)=O: NCCOC(=O)[C-](O)C(N)=O; 185.7
C[C](C=O)CCS(C)(=O)=O: C[C-](C=O)CCS(C)(=O)=O; 209.9
CC(C=O)C[CH]S(C)(=O)=O: CC(C=O)C[CH-]S(C)(=O)=O; 221.1
[CH2]S(=O)(=O)CCC(C)C=O: [CH2-]S(=O)(=O)CCC(C)C=O; 228.9
NCCOC(=O)C([O])C(N)=O: NCCOC(=O)C([O-])C(N)=O; 301.7
[NH]C(=O)C(O)C(=O)OCCN: [NH-]C(=O)C(O)C(=O)OCCN; 350.5